# Reaction enthalpies from bond strengths (computed, gas phase, 298.15 K, bond dissociation enthalpies in kcal/mol, from a machine-learned potential, ±0.5 kcal/mol)

CC(=O)C(Br)CO + hydrogen, [H][H] → acetaldehyde, CC=O + OCCBr
Broken: C-C in CC(=O)C(Br)CO 83.1, H-H in hydrogen, [H][H] 104.1
Formed: C-H in acetaldehyde, CC=O 89.1, C-H in OCCBr 100.4
ΔH = 187.2 - 189.5 = -2.3 kcal/mol

CSc1ncc(C#N)cn1 + hydrogen, [H][H] → N#Cc1cnc(S)nc1 + methane, C
Broken: S-C in CSc1ncc(C#N)cn1 78.1, H-H in hydrogen, [H][H] 104.1
Formed: S-H in N#Cc1cnc(S)nc1 89.9, C-H in methane, C 104.7
ΔH = 182.2 - 194.6 = -12.4 kcal/mol